# Isomers (computed, gas phase, 298.15 K, machine-learned potential, ±1.8 kJ/mol)

## C7H12N2O3

isomer: enthalpy above the lowest of these (kJ/mol)
- CON1C[C@H](NC(C)=O)CC1=O: 163.1
- COC(=O)N1C[C@H](CN)CC1=O: 0.0

## C13H20N4O6

- COC[C@H](CO)OC(=O)n1ccc([C@H](N)NC(C)=O)c1C(N)=O: 25.3
- COC[C@H](CO)OC(=O)n1ccc([C@@H](N)NC(C)=O)c1C(N)=O: 0.0